Geometry (calculated, isolated molecules, Å, at the energy minimum)

41
C14H17N7OS2
C -0.3534 1.0155 0.4457
C -0.0115 -0.4580 0.6044
H -3.5149 -1.9972 1.5104
N -4.7341 -3.5054 0.8110
C 2.2147 0.3913 1.8639
N -2.6475 -3.9476 -1.0888
H -0.9744 1.1324 -0.4409
N -4.0120 -5.7135 -1.9392
N 0.0356 1.9286 -2.6157
C 2.9342 2.7732 1.4974
H 2.8340 0.3565 2.7607
S -6.0232 -5.5965 -0.4256
C 1.7439 1.8199 1.6095
H 1.5719 0.6963 -2.7036
C 1.0688 1.4135 -2.0635
C -3.6277 -2.7847 0.7791
N 1.6793 1.6506 -0.8232
H -0.9543 1.3150 1.3055
H 0.6281 -0.7976 -0.2190
C -3.7638 -4.6792 -1.0601
H -1.2786 3.2199 -2.3916
H 4.5294 3.2451 0.1179
C 3.7428 2.4991 0.2363
N -5.1306 -6.2779 -1.7368
H 3.3804 2.2246 -1.8740
H 1.1269 2.1224 2.4596
H 0.4823 2.9701 0.3220
C 0.8572 1.9404 0.3600
C -2.5881 -3.0001 -0.1643
C -4.7878 -4.4615 -0.1282
N -1.2403 -1.2188 0.6780
H -0.6224 -2.4292 -0.9058
H 4.2289 1.5249 0.2973
O -0.5448 2.9442 -1.8380
H 2.8074 0.0179 1.0306
S 0.8611 -0.7655 2.1684
C 2.8387 2.5389 -0.9809
H 2.5576 3.7996 1.4637
C -1.3738 -2.1683 -0.1559
H 2.4957 3.5692 -1.1513
H 3.5641 2.6920 2.3851
SMILES: O/N=C\N1CCC[C@@H]2CS[C@@H](/N=C/c3cnc4snnc4n3)C[C@@H]21

31
C11H14N6
H 0.0588 -3.6298 -0.9207
C 0.6467 -0.0251 0.6278
H -1.0352 4.6790 3.2829
H -3.2616 1.0289 3.0268
C -0.6675 0.9918 -1.2843
C 0.8102 -2.9986 -0.4302
C 0.1577 -0.0216 -0.8016
N 1.3971 -2.0468 -1.3672
C -1.1664 3.6486 2.9778
H 2.5428 -2.0298 -3.1176
C -0.3351 1.8330 1.9163
N -0.6529 0.2286 -3.4399
N -0.1624 3.1119 2.2971
C -2.3290 2.9519 3.2886
H 0.4236 -1.4411 -3.8442
H 2.8058 -3.4041 -2.0410
H 0.3350 -2.4883 0.4000
C 0.1291 -0.7722 -3.0492
H 1.4289 1.9218 0.9712
N -1.0756 1.1165 -2.5456
H -0.0059 -0.6346 1.2507
H 1.5978 -3.6384 -0.0364
C 0.5607 -0.9799 -1.7305
H -1.0176 1.7701 -0.6204
H -3.1369 3.4049 3.8397
C -2.3914 1.6446 2.8379
H 1.3573 -3.3540 -3.0538
N -1.4091 1.0672 2.1461
N 0.7026 1.2799 1.2344
C 2.0504 -2.7435 -2.4617
H 1.6420 -0.4708 0.6468
SMILES: CN(C)c1cnncc1CNc1ncccn1

16
C4H9ClO2
C 2.0923 -0.0266 -0.6170
H -1.0923 2.5313 -0.2676
Cl -2.1706 -1.0809 1.8913
H -0.7325 -2.3496 0.5348
C -1.0884 -1.3256 0.5058
H 2.6892 -0.3173 0.2509
H -2.1276 1.0972 -0.1771
C -1.1075 1.4485 -0.3405
H -0.7678 1.1473 -1.3321
H 0.6981 -0.5786 1.4595
H 2.5909 -0.3516 -1.5244
O -0.2331 0.9704 0.6702
H -1.6602 -1.1709 -0.4036
H 1.9818 1.0573 -0.6244
O 0.8290 -0.6704 -0.5923
C 0.0988 -0.3804 0.5664
SMILES: COC(CCl)OC

26
C9H14O3
C 0.8500 -1.8084 3.3536
H -1.0876 3.7229 -0.9178
C 0.4756 2.9906 -2.1408
O -0.8021 1.7879 -0.4771
C 0.5352 -1.0973 0.9771
H 1.5858 -0.9366 0.7635
H -2.4466 -0.2644 -1.8158
H 1.1090 2.1754 -2.4529
C -1.7671 0.0994 -2.5863
C -0.4662 2.8861 -1.2020
C -0.0340 0.6173 -0.7291
H 1.0337 0.8430 -0.7020
O 2.2600 -1.8342 3.1759
H 0.5410 -2.5519 4.0929
H 0.5848 -3.1014 1.6899
C 0.2141 -2.1262 2.0132
H 0.6108 3.9485 -2.6164
H -1.4392 -0.5170 0.5301
H -0.8665 -2.2057 2.1413
C -0.3816 -0.3795 0.3297
O 0.5374 -0.5115 -2.7410
H 2.6769 -1.5910 4.0030
H 0.5214 -0.8227 3.6948
C -0.3446 0.0228 -2.1095
H -1.8734 -0.4858 -3.4938
H -2.0264 1.1400 -2.7803
SMILES: C=CO[C@@H](/C=C/CCO)C(C)=O

21
C8H10O3
H -3.8032 0.7417 1.0072
C 0.9158 0.4096 0.9503
H -0.1866 0.2970 -3.0499
C -0.5576 0.2683 1.0165
O 1.0953 0.3922 -1.4961
H 1.3901 -0.0504 1.8181
H 0.1829 -1.2779 -2.3160
H -0.9205 -0.1466 -1.4960
H -2.9359 -1.8457 1.1082
C -1.5839 1.1542 0.9838
H 1.1655 1.4699 0.9578
H 3.4882 0.0034 -1.2730
C 3.0300 -0.1363 -0.2792
C -2.7905 0.3809 1.0160
O -1.0430 -1.0065 1.0669
H 1.2628 -1.2957 -0.3222
C -0.0230 -0.2241 -2.1112
C -2.4022 -0.9149 1.0630
O 3.6909 -0.2168 0.7251
H -1.4901 2.2245 0.9337
C 1.5151 -0.2268 -0.3030
SMILES: CO[C@@H](C=O)Cc1ccco1

38
C12H15ClN2O5S3
H 2.2936 -0.1739 -0.5681
C 0.6695 0.1832 -4.8094
O 1.9660 -1.1127 -2.8398
O 0.0873 -0.1367 -3.6108
H -0.1873 -1.3192 1.9435
S 2.2799 -0.1328 -5.3162
H -0.0938 1.4200 3.1400
C -0.6790 0.5098 2.9952
C -0.2171 -0.2502 1.7333
H -1.9554 -0.9065 0.5917
C -2.1577 0.8503 2.7826
H 1.3181 -1.7013 4.5714
O -0.8200 0.4541 5.5777
C -2.2175 1.1217 1.2847
N 1.1360 -0.7077 4.5570
H -1.0445 1.1464 -5.7191
H -1.7659 2.0929 1.0652
O -1.1355 -1.6794 4.3267
C 0.8245 -0.7887 -2.6924
H -2.4828 1.6859 3.3965
S -0.4865 -0.4169 4.4953
Cl -1.1605 -2.3478 -1.8496
C 1.7458 -0.7243 0.1951
H 1.8328 0.2289 2.1096
H 1.0755 1.2271 0.8741
C -0.0149 0.8386 -5.7936
C -1.3568 -0.0017 0.6979
H -2.7713 -0.0182 3.0281
H -3.2284 1.1217 0.8833
O 0.7727 -1.5871 -0.4216
H 2.4285 -1.4336 0.6550
H 1.5544 -0.2317 5.3438
C 1.1531 0.2093 1.2573
N 2.0736 0.5765 -6.7843
S -0.8401 0.4883 -0.9623
H 0.5578 1.5291 -7.8160
C 0.0031 -1.0484 -1.4232
C 0.8426 1.0351 -6.8986
SMILES: NS(=O)(=O)[C@@H]1CC[C@H]2S[C@@](Cl)(C(=O)Oc3ccns3)OCC[C@@H]12